## Tautomeric equilibria, computed (isolated molecules, 298.15 K, ±2 kJ/mol)

tautomer A: tautomer B, ΔH (A to B) (kJ/mol), ΔG (A to B) (kJ/mol)
CC(=O)Nc1ccc(C(N)=O)s1: C=C(O)N=C1C=CC(=C(N)O)S1, 186.5, 189.9
CC(=O)Nc1ccc(C(N)=O)s1: CC(=O)N=C1C=CC(=C(N)O)S1, 99.6, 101.2
CC(=O)Nc1ccc(C(N)=O)s1: CC(O)=Nc1ccc(C(N)=O)s1, 43.1, 44.3
CC(=O)Nc1ccc(C(N)=O)s1: CC(=O)N=C1CC=C(C(=N)O)S1, 106.8, 110.6